## Computed geometry (isolated molecules, Å, at the energy minimum)

34
C11H20N2S
C 1.6877 -1.9041 1.6826
H -3.0800 -0.6899 0.6652
H 1.5005 1.7814 -1.5698
C -0.9284 -0.5866 0.6243
C -2.2985 -0.3485 -0.0128
H 0.0154 -1.9724 3.0023
H -1.9425 2.5683 -2.5716
H -0.6892 -2.6540 0.1218
H -0.8816 0.2156 -2.0889
C 1.8178 -0.3808 1.7391
H -0.5401 2.4383 -0.0590
C -0.8229 -2.0608 1.0320
H 0.5644 -1.1098 -0.8265
C 0.2463 -0.1981 -0.3131
H 1.2995 1.4077 0.6824
H 0.7616 3.4272 -2.8080
H -2.3992 -0.9151 -0.9394
N -1.1362 2.8438 -2.0241
N 0.7896 1.4212 -2.1934
H 2.3781 -2.3414 2.4057
C 1.4589 0.3515 0.4440
H -1.7724 -2.3795 1.4697
C 0.2833 -2.3951 2.0292
H 0.3026 -3.4789 2.1612
C -0.2395 0.7638 -1.3917
C 0.0959 2.5661 -2.8059
H 1.9963 -2.2772 0.7017
H -0.1788 2.3390 -3.8357
S -2.6892 1.4060 -0.2977
H 1.1928 -0.0149 2.5574
C -1.0646 1.9384 -0.8768
H -0.8876 0.0380 1.5229
H 2.8410 -0.1079 2.0012
H 2.3192 0.3086 -0.2282
SMILES: C1CC[C@@H]2CS[C@@H]3NCN[C@H]3[C@H]2CC1

13
C4H3ClF3NO
N 1.9234 -2.2209 1.3105
Cl -1.6318 -1.6328 1.7928
H -0.6593 -1.4846 -0.3373
C -0.3628 -1.1348 0.6473
H -1.2512 0.8088 0.4312
O 0.7255 0.8338 -0.2341
F -0.4888 2.3488 -1.3170
C 0.9092 -1.7509 1.0179
C -0.2791 0.3875 0.6766
F -0.4815 0.3309 -2.0378
F 1.3034 1.5338 -2.1889
H 0.0224 0.7231 1.6640
C 0.2707 1.2572 -1.4252
SMILES: N#C[C@@H](Cl)COC(F)(F)F

30
C11H14N4O
H 3.6088 0.5900 2.8763
N 0.9134 0.5666 2.8497
H 0.0592 0.0480 2.6845
C -2.0286 -0.2892 -1.1198
C -0.5502 -0.0942 -0.8607
H -1.6815 -1.6627 -2.7666
C 3.4688 0.2635 -0.5060
C 3.1674 0.4820 1.8977
H -2.4920 -1.0707 0.8519
H -3.8733 -0.4139 -0.0357
N 1.5204 0.0075 -1.8769
H -2.6930 0.6735 0.7096
H -2.3938 1.8105 -1.5500
C -2.2260 -1.6352 -1.8251
H 5.0645 0.4689 0.8830
N 0.2359 -0.1120 -1.9878
H -3.5766 0.7000 -2.2492
H -1.8783 -2.4570 -1.1979
H 1.4001 0.8898 4.6403
H 4.0810 0.2138 -1.3937
C 1.2318 0.2212 0.4915
N -0.1072 0.0732 0.3628
O 1.4740 0.1187 4.0729
C -2.8150 -0.2727 0.1848
C 3.9938 0.4067 0.7507
H -1.9658 0.8458 -2.9706
C 2.0656 0.1662 -0.6374
C -2.5172 0.8403 -2.0327
H -3.2864 -1.7874 -2.0280
C 1.8001 0.4089 1.7825
SMILES: CC(C)(C)c1nnc2cccc(NO)c2n1

24
C11H10N2O
C -2.0113 0.8659 3.2929
H 3.0863 1.7580 -1.4787
N 0.2025 -0.6388 -0.9773
H 0.6950 2.2371 1.7730
H -1.6406 -1.1331 0.5812
H -2.6427 0.9943 4.1606
C 2.2699 1.0568 -1.3627
C -0.9460 1.7328 3.0703
C 0.4881 0.3682 -0.1349
H 2.6950 -0.0749 -3.1484
N 1.4972 1.2272 -0.2875
C 0.6305 -1.9363 -2.9623
O -0.4789 -2.6626 -2.5114
C -2.2602 -0.1669 2.3953
H 1.5004 -2.5942 -3.0460
C -1.4503 -0.3325 1.2796
H -0.7606 -2.2242 -1.6967
C -0.3810 0.5357 1.0512
H 0.4336 -1.5287 -3.9586
H -0.7469 2.5357 3.7658
C 2.0584 0.0502 -2.2850
C 0.9805 -0.7956 -2.0405
C -0.1341 1.5706 1.9562
H -3.0849 -0.8447 2.5638
SMILES: OCc1ccnc(-c2ccccc2)n1

27
C7H10N6O4
C -0.6664 -1.3969 -0.7192
O -1.0572 -4.5879 0.5001
H -1.0450 2.4207 1.8878
O 1.6967 3.0222 -1.3145
H -2.4447 -0.7618 -1.6366
O -0.4737 1.7860 -0.6633
O 2.3650 2.8193 0.7392
C -1.6170 0.9355 -0.6205
H -0.4017 -5.1033 0.9853
H 1.1335 0.6797 1.8793
H -2.4075 1.5404 -1.0557
H 2.3624 0.0705 -0.1619
N -1.2498 -2.5496 -0.4515
N 0.3758 1.1367 1.3956
C 0.6443 1.3455 0.0285
N 1.6519 2.5254 -0.2096
H -0.9871 -0.0979 -2.3852
H 0.4705 3.0561 1.9813
N 0.7605 -3.2403 0.6341
N -0.0911 2.2300 2.1594
N 1.3410 -2.0727 0.3627
C 0.6592 -1.1568 -0.3047
H -1.8750 0.6993 0.4136
C -0.4855 -3.4172 0.2188
H 1.4418 0.3262 -1.6509
C -1.4592 -0.3469 -1.4321
C 1.3581 0.1375 -0.5800
SMILES: NN[C@@]1([N+](=O)[O-])Cc2nnc(O)nc2CCO1

24
C10H10O4
H -2.5228 1.1418 -1.9004
H 0.0720 -0.1736 1.9803
H 2.9358 -3.7616 -1.1595
C 2.2944 -1.6119 -0.9194
H 1.3803 1.0038 1.8836
C -0.6906 0.4512 -0.6896
C 0.6784 0.2389 -0.0443
C 2.2453 -3.0362 -0.7691
H -2.2463 0.5203 0.7040
H -1.0912 1.9821 2.2657
H 0.6931 -4.2009 0.3345
O -2.9566 1.9582 -1.5899
H 3.0271 -1.0319 -1.4515
C -2.4430 2.3027 -0.4046
C -0.5998 1.7771 1.3197
O -1.0308 0.0565 -1.7813
H 1.3462 0.9484 -0.5430
C 1.2176 -1.1220 -0.2576
O -2.6871 3.3544 0.1162
O 0.4984 -2.1411 0.2942
C 0.4585 0.6735 1.4119
C -1.5640 1.2560 0.2599
H -0.1565 2.7108 0.9709
C 1.1417 -3.2965 -0.0308
SMILES: O=C(O)[C@@H]1CC[C@@H](c2ccco2)C1=O